Calculated reaction thermochemistry (isolated molecules, 298.15 K, ±3 kJ/mol):

reaction,heat of reaction (kJ/mol)
Fc1ccc(NC(=S)NC2CO2)cc1 + ClCl (chlorine) = Fc1ccc(NC(=S)NC2OC2Cl)cc1 + Cl (hydrogen chloride),-134
Fc1ccc(NC(=S)NC2CO2)cc1 + ClCl (chlorine) = Fc1ccc(NC(=S)NC2CO2)c(Cl)c1 + Cl (hydrogen chloride),-118
Fc1ccc(NC(=S)NC2CO2)cc1 + O[N+](=O)[O-] (nitric acid) = O=[N+]([O-])c1cc(F)ccc1NC(=S)NC1CO1 + O (water),-113
Fc1ccc(NC(=S)NC2CO2)cc1 + ClCl (chlorine) = Fc1ccc(NC(=S)NC2(Cl)CO2)cc1 + Cl (hydrogen chloride),-121
N#CCNC(=S)NCc1ccccc1 + ClCl (chlorine) = N#CCNC(=S)NC(Cl)c1ccccc1 + Cl (hydrogen chloride),-124
N#CCNC(=S)NCc1ccccc1 + C (methane) = CNC(=S)NCC#N + Cc1ccccc1 (toluene),22
N#CCNC(=S)NCc1ccccc1 + O[N+](=O)[O-] (nitric acid) = N#CCNC(=S)NCc1ccccc1[N+](=O)[O-] + O (water),-120
N#CCNC(=S)NCc1ccccc1 + O (water) = NC(=O)CNC(=S)NCc1ccccc1,-91
N#CCNC(=S)NO + C (methane) = CC#N (acetonitrile) + CNC(=S)NO,-9
N#CCNC(=S)NO + ClCl (chlorine) = N#CC(Cl)NC(=S)NO + Cl (hydrogen chloride),-103
N#CCNC(=S)NO + O (water) = NC(=O)CNC(=S)NO,-98
N#CCNC(=S)NO + C (methane) = C#N (hydrogen cyanide) + CCNC(=S)NO,17